**Geometry (computed, isolated molecules, Å, at the energy minimum)**

**CCCNC(=O)NCOC, C6H14N2O2**

Rotational constants (GHz): 1.723, 0.879, 0.676

24
CCCNC(=O)NCOC C6H14N2O2
H -1.8475 0.6142 -1.8359
C -1.1759 -0.1059 -2.3044
H 0.2571 2.3023 1.8554
H 0.3632 -0.7698 3.7727
C 0.0961 -1.0207 2.7424
H -0.7986 -0.4651 2.4595
H 0.3641 1.3726 -2.5863
H -1.4079 -0.1114 -3.3715
H 1.7497 0.9576 2.8919
C 0.2195 1.5633 -0.0076
C 0.2545 0.3903 -2.1332
H 0.9515 -0.2903 -2.6238
H -0.0974 -2.0862 2.6710
O -0.3867 2.5132 -0.4717
C 1.5382 0.6239 1.8733
O 1.1741 -0.7390 1.8679
H -0.7253 -2.2232 -2.1836
H 0.8647 -0.3417 -0.2365
H 2.4479 0.6664 1.2758
C -1.3945 -1.4949 -1.7224
H -2.4167 -1.8330 -1.8832
N 0.6656 0.5050 -0.7452
H -1.2119 -1.5067 -0.6471
N 0.5163 1.4792 1.3426

**C1CC[C@H]2CSO[C@H]2CC1, C8H14OS**

Rotational constants (GHz): 1.928, 0.964, 0.800

24
C1CC[C@H]2CSO[C@H]2CC1 C8H14OS
H 1.9186 -0.8469 -1.7281
H -0.0537 -0.4037 -2.9784
H -1.4206 0.4851 2.0496
C 1.0981 -0.9947 0.2459
H 1.2842 0.6711 -1.1324
H 2.0030 0.9619 2.5719
H -2.7954 0.1722 0.2235
H 2.1567 1.2325 0.8267
C 1.4515 1.0845 1.6426
C 0.5147 -0.1091 1.3478
C 1.0938 -0.4051 -1.1663
H 2.1237 -1.2314 0.5391
S 0.3644 2.5160 1.7837
H -1.2681 1.1561 -1.5392
C -0.8936 0.4839 1.0906
C -0.1997 -0.6688 -1.9292
C -1.4164 0.0835 -1.4088
H 0.5649 -1.9491 0.2299
H -0.4023 -1.7444 -1.9074
O -0.7174 1.8572 0.7065
H 0.4399 -0.7152 2.2520
H -1.7901 -1.2602 0.2508
H -2.2771 -0.1904 -2.0216
C -1.7793 -0.1849 0.0508

**C1CC[C@H]2CSO[C@@H]2CC1, C8H14OS**

Rotational constants (GHz): 2.195, 0.835, 0.654

24
C1CC[C@H]2CSO[C@@H]2CC1 C8H14OS
S -2.0060 -1.4251 2.3982
C -2.4523 -0.7229 0.7788
C 1.5355 -0.0191 -1.3054
H 0.1869 0.8373 -2.7374
H -2.6564 -1.5406 0.0896
H 2.8269 -0.5457 0.3151
C -0.0423 -0.4733 1.1719
H 0.2380 -1.4745 0.8173
H 2.7568 1.1707 0.0104
H 1.6739 0.2802 2.1698
O -0.5607 -0.5904 2.4997
H 2.2992 0.1892 -2.0560
H 1.3196 -1.0874 -1.3916
H 0.7886 1.4811 1.2579
C -1.0117 0.0544 -1.1592
H 0.3064 1.7703 -1.2641
C 1.1555 0.4535 1.2267
C -1.2108 0.0731 0.3499
H -0.9916 -0.9854 -1.5006
H -3.3311 -0.0872 0.8542
C 0.2574 0.7489 -1.6523
C 2.1438 0.2699 0.0715
H -1.3401 1.1075 0.6803
H -1.8855 0.5154 -1.6248

**CS[C@H](CC[C@H](O)n1cnnn1)[C@@]1(C(F)(F)F)CCCCO1, C12H19F3N4O2S**

Rotational constants (GHz): 0.405, 0.162, 0.138

41
CS[C@H](CC[C@H](O)n1cnnn1)[C@@]1(C(F)(F)F)CCCCO1 C12H19F3N4O2S
C -1.6156 2.6783 -0.7725
H 2.1800 -0.1692 1.9628
C 0.3619 -0.3601 0.8060
C 3.4108 -0.6773 -1.7447
H 2.0427 -2.4319 3.7409
N -1.5105 -3.7137 2.5298
H -0.3524 -1.1518 0.5721
C -1.6775 -1.8310 3.5005
F 0.1014 2.6423 -3.0527
H 1.8088 -1.8196 1.4652
C 0.0593 0.9693 -1.3483
H -2.0328 -0.9656 4.0293
F 1.9298 2.3123 -1.9760
H 3.9162 -0.3125 -0.8532
F 1.2566 0.8795 -3.4340
H 3.3713 0.1003 -2.5008
N -0.4185 -1.9888 3.0734
H -2.0783 1.5279 -3.2232
S 1.7692 -1.2980 -1.3317
H -0.6436 -0.4674 -2.7782
C 1.0378 0.1344 -0.4764
N -2.3807 -2.8894 3.1698
H -3.0178 1.1146 -0.3472
C -2.2895 0.8964 -2.3597
C 1.3699 -0.8862 1.8193
H 0.3798 -0.1861 3.6076
H -3.0744 0.2007 -2.6537
H -1.4229 3.4147 -1.5530
O -0.4105 1.9694 -0.4575
H -0.1969 0.4718 1.2363
N -0.3347 -3.1829 2.4655
H -1.3526 -0.6163 -1.1862
H 3.9617 -1.5289 -2.1371
C 0.8456 1.6974 -2.4609
H 1.8591 0.7939 -0.1935
C 0.7516 -1.1188 3.1859
H -3.6110 2.3573 -1.4477
H -1.8551 3.2098 0.1461
C -1.0537 0.1042 -1.9485
C -2.7399 1.7551 -1.1880
O 1.6554 -1.6343 4.1142